## Conformers, computed (gas phase, atoms numbered as in the SMILES, hydrogens last, machine-learned potential, ±0.4 kJ/mol)

### Nc1ccc([C@H](Br)CCOc2ccccc2)cc1

conformer: shape | ΔE (kJ/mol)
1: H19-N1-C2-C3 156°; C4-C5-C6-Br7 -125°; C5-C6-C8-C9 -58°; C6-C8-C9-O10 -59°; C8-C9-O10-C11 178° | 0.0
2: H19-N1-C2-C3 26°; C4-C5-C6-Br7 -125°; C5-C6-C8-C9 -57°; C6-C8-C9-O10 -60°; C8-C9-O10-C11 177° | 0.0
3: H19-N1-C2-C3 157°; C4-C5-C6-Br7 -109°; C5-C6-C8-C9 -172°; C6-C8-C9-O10 61°; C8-C9-O10-C11 -179° | 2.1
4: H19-N1-C2-C3 26°; C4-C5-C6-Br7 -116°; C5-C6-C8-C9 -59°; C6-C8-C9-O10 -56°; C8-C9-O10-C11 -77° | 6.5
5: H19-N1-C2-C3 -26°; C4-C5-C6-Br7 71°; C5-C6-C8-C9 -59°; C6-C8-C9-O10 -176°; C8-C9-O10-C11 -179° | 6.7

### C[Si](C)(C)[C@]12CCC[C@H]3NCCC[C@]31C[C@@H]2N

1: C1-Si2-C5-C6 173°; C15-C16-N17-H44 173° | 0.0
2: C1-Si2-C5-C6 54°; C15-C16-N17-H44 83° | 2.2
3: C1-Si2-C5-C6 -65°; C15-C16-N17-H44 176° | 20.8
4: C1-Si2-C5-C6 171°; C15-C16-N17-H44 177° | 21.4
5: C1-Si2-C5-C6 -68°; C15-C16-N17-H44 58° | 25.3

### C[Si](C)(C)[C@]12CCC[C@@H]3NCCC[C@]31C[C@H]2N

1: C1-Si2-C5-C6 -110°; C15-C16-N17-H44 81° | 0.0
2: C1-Si2-C5-C6 136°; C15-C16-N17-H44 168° | 4.1
3: C1-Si2-C5-C6 130°; C15-C16-N17-H44 167° | 4.3
4: C1-Si2-C5-C6 -86°; C15-C16-N17-H44 -77° | 4.8
5: C1-Si2-C5-C6 -112°; C15-C16-N17-H44 56° | 7.6